# Bond strengths (computed, gas phase, 298.15 K, machine-learned potential, ±0.5 kcal/mol)

## C=CCN=CC=Cc1ccc(Cl)cc1

bond	radicals formed	bond dissociation enthalpy (kcal/mol)
C-C	[CH]=CC=NCC=C + Clc1cc[c]cc1	118.8
C-H	C=CCN=CC=Cc1c[c]c(Cl)cc1 + [H]	114.5
C-H	C=CCN=CC=Cc1[c]cc(Cl)cc1 + [H]	112.6
C-H	[CH]=CCN=CC=Cc1ccc(Cl)cc1 + [H]	111.2
C-H	C=[C]CN=CC=Cc1ccc(Cl)cc1 + [H]	108.7
C-H	C=CCN=C[C]=Cc1ccc(Cl)cc1 + [H]	107.1
C-C	[CH]=NCC=C + [CH]=Cc1ccc(Cl)cc1	105.7
C-H	C=CCN=CC=[C]c1ccc(Cl)cc1 + [H]	105.2
C-H	C=CCN=[C]C=Cc1ccc(Cl)cc1 + [H]	98.1
C-Cl	C=CCN=CC=Cc1cc[c]cc1 + [Cl]	97.1
C-C	[CH]=C + [CH2]N=CC=Cc1ccc(Cl)cc1	80.4
C-H	C=C[CH]N=CC=Cc1ccc(Cl)cc1 + [H]	73.9
C-N	[CH2]C=C + [N]=CC=Cc1ccc(Cl)cc1	62.1

## C=CC(=O)CC(=O)OC

bond	radicals formed	bond dissociation enthalpy (kcal/mol)
C-H	C=[C]C(=O)CC(=O)OC + [H]	111.6
C-H	[CH]=CC(=O)CC(=O)OC + [H]	110.8
C-O	C=CC(=O)C[C]=O + C[O]	100.5
C-H	[CH2]OC(=O)CC(=O)C=C + [H]	99.7
C-H	C=CC(=O)[CH]C(=O)OC + [H]	96.2
C-C	[CH]=C + COC(=O)C[C]=O	96.1
C-O	C=CC(=O)CC([O])=O + [CH3]	88.8
C-C	[CH2]C(=O)C=C + CO[C]=O	86.5
C-C	C=C[C]=O + [CH2]C(=O)OC	78.2

## NCC=CC(=O)CC=O

bond	radicals formed	bond dissociation enthalpy (kcal/mol)
C-H	NCC=[C]C(=O)CC=O + [H]	112.0
C-H	NC[C]=CC(=O)CC=O + [H]	107.8
N-H	[NH]CC=CC(=O)CC=O + [H]	100.8
C-C	[CH]=CCN + O=[C]CC=O	98.2
C-C	[CH2]N + [CH]=CC(=O)CC=O	94.9
C-H	NCC=CC(=O)C[C]=O + [H]	90.1
C-H	NCC=CC(=O)[CH]C=O + [H]	89.6
C-C	[CH2]C(=O)C=CCN + [CH]=O	76.5
C-C	NCC=C[C]=O + [CH2]C=O	75.2
C-H	N[CH]C=CC(=O)CC=O + [H]	71.9
C-N	[NH2] + [CH2]C=CC(=O)CC=O	68.7

## CN(C)N1CCN(N)CC1

bond	radicals formed	bond dissociation enthalpy (kcal/mol)
C-H	CN(C)N1C[CH]N(N)CC1 + [H]	94.1
C-H	CN(C)N1[CH]CN(N)CC1 + [H]	93.0
C-H	[CH2]N(C)N1CCN(N)CC1 + [H]	92.7
N-H	CN(C)N1CCN([NH])CC1 + [H]	81.6
N-N	CN(C)N1CC[N]CC1 + [NH2]	64.6
C-N	[CH3] + C[N]N1CCN(N)CC1	63.9
N-N	C[N]C + NN1CC[N]CC1	58.0

## COC(C)N=[N+]=[N-]

bond	radicals formed	bond dissociation enthalpy (kcal/mol)
C-H	[CH2]C(N=[N+]=[N-])OC + [H]	103.5
C-H	[CH2]OC(C)N=[N+]=[N-] + [H]	97.5
C-H	CO[C](C)N=[N+]=[N-] + [H]	92.3
C-O	[CH3] + CC([O])N=[N+]=[N-]	84.9
C-C	CO[CH]N=[N+]=[N-] + [CH3]	84.9
C-O	C[O] + C[CH]N=[N+]=[N-]	82.0
C-N	C[CH]OC + [N]=[N+]=[N-]	73.3

## CSc1cccc(C#N)c1N

bond	radicals formed	bond dissociation enthalpy (kcal/mol)
C-C	CSc1ccc[c]c1N + [C]#N	136.1
C-H	CSc1c[c]cc(C#N)c1N + [H]	114.3
C-H	CSc1cc[c]c(C#N)c1N + [H]	114.3
C-H	CSc1[c]ccc(C#N)c1N + [H]	113.2
C-N	CSc1[c]c(C#N)ccc1 + [NH2]	109.6
C-H	[CH2]Sc1cccc(C#N)c1N + [H]	95.3
N-H	CSc1cccc(C#N)c1[NH] + [H]	95.3
C-S	C[S] + N#Cc1ccc[c]c1N	89.2
C-S	[CH3] + N#Cc1cccc([S])c1N	63.9

## CCOCc1ncon1

bond	radicals formed	bond dissociation enthalpy (kcal/mol)
C-H	CCOCc1n[c]on1 + [H]	118.8
C-C	[CH2]OCC + [c]1ncon1	106.7
C-H	[CH2]COCc1ncon1 + [H]	102.9
C-H	C[CH]OCc1ncon1 + [H]	95.6
C-C	[CH3] + [CH2]OCc1ncon1	88.1
C-H	CCO[CH]c1ncon1 + [H]	87.4
C-O	[CH2]C + [O]Cc1ncon1	87.1
C-O	CC[O] + [CH2]c1ncon1	74.8

## CC(=O)c1ncccc1C#N

bond	radicals formed	bond dissociation enthalpy (kcal/mol)
C-C	CC(=O)c1[c]cccn1 + [C]#N	130.4
C-H	CC(=O)c1ncc[c]c1C#N + [H]	114.2
C-H	CC(=O)c1nc[c]cc1C#N + [H]	114.2
C-H	CC(=O)c1n[c]ccc1C#N + [H]	108.3
C-H	[CH2]C(=O)c1ncccc1C#N + [H]	95.7
C-C	C[C]=O + N#Cc1[c]nccc1	91.2
C-C	[CH3] + N#Cc1cccnc1[C]=O	88.4